Conformers (calculated, isolated molecules, atoms numbered as in the SMILES, hydrogens last, ±0.4 kJ/mol)

**CC#CC[C@H](O)F**

conformer	shape	energy above the lowest (kJ/mol)
1	C3-C4-C5-O6 50°; C4-C5-O6-H14 -45°	0.0
2	C3-C4-C5-O6 -177°; C4-C5-O6-H14 176°	6.3
3	C3-C4-C5-O6 -70°; C4-C5-O6-H14 170°	6.3
4	C3-C4-C5-O6 -176°; C4-C5-O6-H14 176°	6.3
5	C3-C4-C5-O6 -62°; C4-C5-O6-H14 -44°	7.5

**C#Cc1ccc(/C=N/c2cc(Cl)nc(C#C)c2)cn1**

conformer	shape	energy above the lowest (kJ/mol)
1	C5-C6-C7-N8 0°; C7-N8-C9-C10 -93°	0.0
2	C5-C6-C7-N8 179°; C7-N8-C9-C10 -91°	3.3

**C#Cc1ccc(/C=N\c2cc(Cl)nc(C#C)c2)cn1**

conformer	shape	energy above the lowest (kJ/mol)
1	C5-C6-C7-N8 -20°; C7-N8-C9-C10 -74°	0.0
2	C5-C6-C7-N8 18°; C7-N8-C9-C10 -108°	0.1
3	C5-C6-C7-N8 152°; C7-N8-C9-C10 -68°	4.0
4	C5-C6-C7-N8 153°; C7-N8-C9-C10 116°	4.2

**CP(C)[C@H](c1ccccc1)C(F)(F)F**

conformer	shape	energy above the lowest (kJ/mol)
1	C1-P2-C4-C5 -60°; P2-C4-C5-C6 123°; P2-C4-C11-F12 59°	0.0
2	C1-P2-C4-C5 -58°; P2-C4-C5-C6 -82°; P2-C4-C11-F12 178°	2.3
3	C1-P2-C4-C5 165°; P2-C4-C5-C6 -96°; P2-C4-C11-F12 52°	8.4

**C[C@H](c1ccno1)[C@]12C[C@](O)(F)O[C@@H]1O[C@@H](S(C)(=O)=O)N2**

conformer	shape	energy above the lowest (kJ/mol)
1	C1-C2-C3-C4 131°; C1-C2-C8-C9 -85°; C9-C10-O11-H30 173°; O15-C16-S17-C18 -53°	0.0
2	C1-C2-C3-C4 128°; C1-C2-C8-C9 -76°; C9-C10-O11-H30 171°; O15-C16-S17-C18 171°	1.0
3	C1-C2-C3-C4 -27°; C1-C2-C8-C9 50°; C9-C10-O11-H30 175°; O15-C16-S17-C18 -60°	4.1
4	C1-C2-C3-C4 -33°; C1-C2-C8-C9 -77°; C9-C10-O11-H30 175°; O15-C16-S17-C18 -45°	4.6

**C[C@H](c1ccno1)[C@]12C[C@@](O)(F)O[C@@H]1O[C@H](S(C)(=O)=O)N2**

conformer	shape	energy above the lowest (kJ/mol)
1	C1-C2-C3-C4 124°; C1-C2-C8-C9 41°; C9-C10-O11-H30 179°; O15-C16-S17-C18 62°	0.0
2	C1-C2-C3-C4 -10°; C1-C2-C8-C9 57°; C9-C10-O11-H30 -179°; O15-C16-S17-C18 62°	7.5
3	C1-C2-C3-C4 -14°; C1-C2-C8-C9 -86°; C9-C10-O11-H30 -169°; O15-C16-S17-C18 14°; hydrogen bond N21-H···O20 2.22 Å	9.2
4	C1-C2-C3-C4 121°; C1-C2-C8-C9 45°; C9-C10-O11-H30 -180°; O15-C16-S17-C18 51°	10.9